# Proton affinities, computed (isolated molecules, 298.15 K, ±2 kJ/mol)

## CC(C)c1cc(C(F)(F)F)ccn1

| ion formed | atom | proton affinity (kJ/mol) |
| --- | --- | --- |
| CC(C)c1cc(C(F)(F)F)cc[nH+]1 | N | 919.4 |

## ClC1CCN(Cc2ccccc2)CC1

| ion formed | atom | proton affinity (kJ/mol) |
| --- | --- | --- |
| ClC1CC[NH+](Cc2ccccc2)CC1 | N | 969.8 |